Molecules relaxed and distorted: computed positions (Å); atoms in the order of the SMILES, hydrogens last

CS(=O)(=O)[C@H]1CC[C@@H](C(F)F)CC1

Relaxed:
atom x y z
C1 -1.589 3.051 -0.724
S2 -2.019 1.346 -0.546
O3 -3.163 1.278 0.318
O4 -2.078 0.765 -1.858
C5 -0.639 0.614 0.324
C6 -1.001 -0.843 0.615
C7 0.143 -1.540 1.348
C8 1.473 -1.444 0.597
C9 1.469 -2.305 -0.645
F10 2.681 -2.233 -1.262
F11 1.280 -3.607 -0.301
C12 1.797 0.013 0.266
C13 0.659 0.720 -0.470
H14 -0.734 3.151 -1.386
H15 -1.395 3.479 0.256
H16 -2.465 3.517 -1.168
H17 -0.564 1.169 1.264
H18 -1.215 -1.345 -0.331
H19 -1.912 -0.884 1.210
H20 -0.113 -2.583 1.524
H21 0.275 -1.075 2.328
H22 2.269 -1.852 1.223
H23 0.710 -2.049 -1.383
H24 2.710 0.071 -0.324
H25 1.990 0.537 1.206
H26 0.500 0.282 -1.457
H27 0.932 1.764 -0.627

2.041 eV higher:
atom x y z
C1 -1.589 3.051 -0.724
S2 -2.019 1.346 -0.546
O3 -3.163 1.278 0.318
O4 -2.078 0.765 -1.858
C5 -0.639 0.614 0.324
C6 -1.001 -0.843 0.615
C7 0.143 -1.540 1.348
C8 1.473 -1.444 0.597
C9 1.469 -2.305 -0.645
F10 2.681 -2.233 -1.262
F11 1.280 -3.607 -0.301
C12 1.797 0.013 0.266
C13 0.576 0.407 -0.423
H14 -0.734 3.151 -1.386
H15 -1.395 3.479 0.256
H16 -2.465 3.517 -1.168
H17 -0.564 1.169 1.264
H18 -1.215 -1.345 -0.331
H19 -1.912 -0.884 1.210
H20 -0.113 -2.583 1.524
H21 0.275 -1.075 2.328
H22 2.269 -1.852 1.223
H23 0.710 -2.049 -1.383
H24 2.710 0.071 -0.324
H25 1.990 0.537 1.206
H26 0.500 0.282 -1.457
H27 0.932 1.764 -0.627

CC(=O)O[C@@H]1C(=O)N[C@@H]1CN

Relaxed:
atom x y z
C1 0.378 3.019 1.139
C2 0.714 1.917 0.182
O3 1.819 1.576 -0.149
O4 -0.408 1.322 -0.282
C5 -0.179 0.316 -1.250
C6 -1.490 -0.329 -1.749
O7 -2.511 0.074 -2.235
N8 -1.021 -1.569 -1.417
C9 0.189 -1.100 -0.738
C10 0.168 -1.309 0.758
N11 0.139 -2.747 1.022
H12 -0.204 3.780 0.623
H13 -0.235 2.628 1.948
H14 1.293 3.447 1.530
H15 0.473 0.682 -2.039
H16 -1.478 -2.464 -1.374
H17 1.107 -1.499 -1.173
H18 1.022 -0.790 1.203
H19 -0.744 -0.870 1.162
H20 -0.080 -2.925 1.992
H21 1.049 -3.154 0.850

8.196 eV higher:
atom x y z
C1 0.303 2.853 1.167
C2 0.423 1.941 0.145
O3 1.925 1.418 -0.107
O4 -0.545 1.460 -0.476
C5 -0.365 0.237 -1.241
C6 -1.629 -0.364 -1.772
O7 -2.651 0.003 -2.277
N8 -1.012 -1.695 -1.460
C9 0.209 -1.105 -0.809
C10 0.169 -1.265 0.816
N11 -0.016 -2.613 1.169
H12 -0.212 3.862 0.576
H13 -0.222 2.658 2.077
H14 1.260 3.395 1.533
H15 0.448 0.643 -1.731
H16 -1.427 -2.468 -1.510
H17 0.981 -1.571 -1.159
H18 0.942 -0.664 1.112
H19 -0.494 -0.654 1.068
H20 -0.206 -2.716 2.051
H21 1.096 -3.106 0.972

C[S@@](=O)C/C=C\Cl

8.654 eV higher:
atom x y z
C1 1.211 0.900 0.684
S2 0.567 -0.563 1.512
O3 -0.405 -0.045 2.277
C4 -0.090 -1.292 0.393
C5 -1.121 -0.230 -0.500
C6 -1.393 0.141 -1.799
Cl7 0.210 -0.251 -2.675
H8 1.616 1.472 1.337
H9 1.977 0.439 0.063
H10 0.593 1.607 0.083
H11 0.705 -1.472 -0.442
H12 -0.322 -2.234 0.586
H13 -2.304 -0.256 0.218
H14 -1.828 0.751 -2.084

Relaxed:
atom x y z
C1 1.320 1.039 0.708
S2 0.673 -0.368 1.612
O3 -0.447 0.132 2.443
C4 -0.074 -1.228 0.185
C5 -1.163 -0.430 -0.434
C6 -1.134 0.116 -1.647
Cl7 0.203 -0.034 -2.732
H8 1.775 1.693 1.448
H9 2.069 0.698 -0.005
H10 0.503 1.550 0.204
H11 0.729 -1.461 -0.512
H12 -0.461 -2.152 0.613
H13 -2.044 -0.250 0.167
H14 -1.949 0.693 -2.052

CCCC(O)(O)C#N

0.145 eV higher:
atom x y z
C1 -0.969 1.792 1.342
C2 -0.372 1.082 0.135
C3 -0.075 -0.378 0.441
C4 0.532 -1.151 -0.719
O5 -0.373 -1.089 -1.783
O6 0.834 -2.476 -0.377
C7 1.837 -0.555 -1.121
N8 2.823 -0.049 -1.446
H9 -0.280 1.774 2.187
H10 -1.191 2.832 1.114
H11 -1.896 1.314 1.658
H12 0.549 1.581 -0.169
H13 -1.002 1.132 -0.644
H14 0.609 -0.464 1.285
H15 -1.000 -0.900 0.704
H16 0.000 -1.585 -2.519
H17 0.028 -2.864 -0.022

Relaxed:
atom x y z
C1 -0.969 1.792 1.342
C2 -0.372 1.082 0.135
C3 -0.075 -0.378 0.441
C4 0.532 -1.151 -0.719
O5 -0.373 -1.089 -1.783
O6 0.834 -2.476 -0.377
C7 1.837 -0.555 -1.121
N8 2.823 -0.049 -1.446
H9 -0.280 1.774 2.187
H10 -1.191 2.832 1.114
H11 -1.896 1.314 1.658
H12 0.549 1.581 -0.169
H13 -1.057 1.137 -0.711
H14 0.609 -0.464 1.285
H15 -1.000 -0.900 0.704
H16 0.000 -1.585 -2.519
H17 0.028 -2.864 -0.022

CC(=O)N/C=N\OC(=O)CCF

Relaxed:
atom x y z
C1 1.390 -2.614 0.633
C2 1.443 -2.034 -0.754
O3 2.178 -2.427 -1.629
N4 0.543 -0.996 -0.962
C5 0.457 -0.353 -2.166
N6 -0.316 0.623 -2.465
O7 -1.168 0.903 -1.330
C8 -0.703 1.896 -0.543
O9 0.336 2.474 -0.691
C10 -1.638 2.094 0.625
C11 -0.973 1.539 1.863
F12 -0.705 0.177 1.662
H13 2.287 -3.198 0.802
H14 1.297 -1.833 1.384
H15 0.519 -3.265 0.712
H16 -0.041 -0.686 -0.201
H17 1.120 -0.708 -2.942
H18 -1.796 3.163 0.764
H19 -2.591 1.604 0.449
H20 -1.616 1.613 2.737
H21 -0.019 2.028 2.049

9.874 eV higher:
atom x y z
C1 1.432 -2.646 0.575
C2 1.367 -2.027 -0.635
O3 2.087 -2.364 -1.518
N4 0.613 -1.174 -0.804
C5 0.518 -0.545 -2.132
N6 -0.356 0.719 -2.504
O7 -1.324 0.752 -1.490
C8 -0.694 1.754 -0.581
O9 0.377 2.441 -0.829
C10 -1.559 2.140 0.534
C11 -0.938 1.549 2.048
F12 -0.669 0.002 1.715
H13 2.331 -3.291 0.727
H14 1.265 -1.897 1.505
H15 0.353 -3.188 0.786
H16 -0.064 -0.841 -0.332
H17 1.021 -0.512 -2.987
H18 -1.709 3.027 0.890
H19 -2.672 1.572 0.383
H20 -1.471 1.444 2.760
H21 -0.051 2.114 2.064

COC/C=C\N

Relaxed:
atom x y z
C1 -1.310 0.130 1.377
O2 -0.542 1.065 0.650
C3 -0.613 0.844 -0.758
C4 0.024 -0.440 -1.203
C5 1.235 -0.832 -0.781
N6 2.043 -0.110 0.081
H7 -1.245 0.410 2.425
H8 -0.932 -0.886 1.245
H9 -2.357 0.160 1.061
H10 -0.103 1.703 -1.194
H11 -1.660 0.875 -1.074
H12 -0.500 -1.067 -1.909
H13 1.666 -1.752 -1.151
H14 1.547 0.540 0.670
H15 2.745 -0.640 0.564

0.201 eV higher:
atom x y z
C1 -1.304 0.132 1.379
O2 -0.551 1.070 0.625
C3 -0.643 0.798 -0.763
C4 0.003 -0.446 -1.200
C5 1.217 -0.796 -0.814
N6 2.032 -0.113 0.056
H7 -1.253 0.439 2.410
H8 -0.928 -0.877 1.258
H9 -2.343 0.161 1.040
H10 -0.081 1.724 -1.184
H11 -1.649 0.874 -1.101
H12 -0.522 -1.061 -1.911
H13 1.656 -1.752 -1.135
H14 1.557 0.524 0.695
H15 2.748 -0.638 0.568